Bond dissociation enthalpies of NS(=O)(=O)C1CCC1 (calculated, gas phase, 298.15 K, machine-learned potential, ±0.02 eV)

| bond | radicals formed | bond dissociation enthalpy (eV) |
| --- | --- | --- |
| N-S | amino radical ([NH2]) + O=[S](=O)C1CCC1 | 3.373 |
| C-S | N[S](=O)=O + [CH]1CCC1 | 3.351 |
| N-H | [NH]S(=O)(=O)C1CCC1 + hydrogen atom ([H]) | 4.597 |
| C-H | NS(=O)(=O)[C]1CCC1 + hydrogen atom ([H]) | 4.350 |
| C-H | NS(=O)(=O)C1[CH]CC1 + hydrogen atom ([H]) | 4.333 |
| C-H | NS(=O)(=O)C1C[CH]C1 + hydrogen atom ([H]) | 4.360 |